Reaction enthalpies from bond strengths, calculated (gas phase, 298.15 K, bond dissociation enthalpies in kcal/mol, machine-learned potential, ±0.6 kcal/mol)

CSCCCCCC(C)C + OO (hydrogen peroxide) -> CSCCO + CC(C)CCCO: ΔH -50.8 kcal/mol
  broken: C-C in CSCCCCCC(C)C 88.0, O-O in OO (hydrogen peroxide) 50.1
  formed: C-O in CSCCO 95.0, C-O in CC(C)CCCO 93.9

CC(C)(C)c1cnc(C=O)nc1 + S (hydrogen sulfide) -> O=CS + CC(C)(C)c1cncnc1: ΔH -0.2 kcal/mol
  broken: C-C in CC(C)(C)c1cnc(C=O)nc1 91.9, S-H in S (hydrogen sulfide) 90.9
  formed: C-S in O=CS 73.9, C-H in CC(C)(C)c1cncnc1 109.1